# Computed conformers (gas phase, atoms numbered as in the SMILES, hydrogens last, machine-learned potential, ±0.1 kcal/mol)

## N[C@@H]1CO[C@@H]2C[C@H](C(=O)Nc3cnncn3)CS[C@@H]12

conformer	shape	relative energy (kcal/mol)
1	H20-N1-C2-C3 -176°; C6-C7-C8-O9 -76°; C7-C8-N10-C11 -176°; C8-N10-C11-C12 1°; O4 on C5 equatorial; C8 on C7 equatorial; C2 on C19 equatorial	0.00
2	H20-N1-C2-C3 -175°; C6-C7-C8-O9 -100°; C7-C8-N10-C11 -176°; C8-N10-C11-C12 -3°; O4 on C5 equatorial; C8 on C7 equatorial; C2 on C19 equatorial	0.01
3	H20-N1-C2-C3 175°; C6-C7-C8-O9 -85°; C7-C8-N10-C11 -175°; C8-N10-C11-C12 0°; O4 on C5 equatorial; C8 on C7 equatorial; C2 on C19 equatorial	0.54
4	H20-N1-C2-C3 176°; C6-C7-C8-O9 -102°; C7-C8-N10-C11 -175°; C8-N10-C11-C12 -4°; O4 on C5 equatorial; C8 on C7 equatorial; C2 on C19 equatorial	0.57
5	H20-N1-C2-C3 66°; C6-C7-C8-O9 126°; C7-C8-N10-C11 -178°; C8-N10-C11-C12 -2°; O4 on C5 equatorial; C8 on C7 equatorial; C2 on C19 equatorial	1.42

## N[C@@H]1CO[C@H]2C[C@@H](C(=O)Nc3cnncn3)CS[C@@H]12

conformer	shape	relative energy (kcal/mol)
1	H20-N1-C2-C3 177°; C6-C7-C8-O9 -133°; C7-C8-N10-C11 178°; C8-N10-C11-C12 3°; hydrogen bond N10-H···O4 1.83 Å	0.00
2	H20-N1-C2-C3 39°; C6-C7-C8-O9 -128°; C7-C8-N10-C11 178°; C8-N10-C11-C12 6°; hydrogen bond N10-H···O4 1.88 Å	1.25
3	H20-N1-C2-C3 -179°; C6-C7-C8-O9 84°; C7-C8-N10-C11 176°; C8-N10-C11-C12 -1°; O4 on C5 equatorial; C8 on C7 equatorial; C2 on C19 axial	2.09
4	H20-N1-C2-C3 -179°; C6-C7-C8-O9 100°; C7-C8-N10-C11 176°; C8-N10-C11-C12 2°; O4 on C5 equatorial; C8 on C7 equatorial; C2 on C19 axial	2.12
5	H20-N1-C2-C3 173°; C6-C7-C8-O9 121°; C7-C8-N10-C11 173°; C8-N10-C11-C12 4°	2.42